Conformers, calculated (isolated molecules, atoms numbered as in the SMILES, hydrogens last, ±0.4 kJ/mol):

C=CC[C@H]1CCC=C[C@@H]1[N+](=O)[O-]:

conformer: shape, energy above the lowest (kJ/mol)
1: C1-C2-C3-C4 -118°; C2-C3-C4-C5 68°; C8-C9-N10-O11 -66°, 0.00
2: C1-C2-C3-C4 -108°; C2-C3-C4-C5 -56°; C8-C9-N10-O11 -64°, 0.04
3: C1-C2-C3-C4 -124°; C2-C3-C4-C5 59°; C8-C9-N10-O11 161°, 3.34
4: C1-C2-C3-C4 121°; C2-C3-C4-C5 168°; C8-C9-N10-O11 113°, 4.76
5: C1-C2-C3-C4 -6°; C2-C3-C4-C5 166°; C8-C9-N10-O11 -16°, 4.92

C=CCCO/C=C\c1cccs1:

1: C1-C2-C3-C4 123°; C2-C3-C4-O5 -62°; C3-C4-O5-C6 -174°; C4-O5-C6-C7 -168°; C6-C7-C8-C9 2°, 0.00
2: C1-C2-C3-C4 -122°; C2-C3-C4-O5 -64°; C3-C4-O5-C6 -180°; C4-O5-C6-C7 -176°; C6-C7-C8-C9 -2°, 0.04
3: C1-C2-C3-C4 -121°; C2-C3-C4-O5 -65°; C3-C4-O5-C6 172°; C4-O5-C6-C7 173°; C6-C7-C8-C9 -1°, 0.22
4: C1-C2-C3-C4 -114°; C2-C3-C4-O5 -175°; C3-C4-O5-C6 -175°; C4-O5-C6-C7 -174°; C6-C7-C8-C9 0°, 0.87
5: C1-C2-C3-C4 -117°; C2-C3-C4-O5 -176°; C3-C4-O5-C6 176°; C4-O5-C6-C7 175°; C6-C7-C8-C9 0°, 0.90

CCOc1c(NC)ccc2ccc(C)cc12:

1: C1-C2-O3-C4 178°; C2-O3-C4-C5 -92°; C4-C5-N6-C7 -161°, 0.00
2: C1-C2-O3-C4 178°; C2-O3-C4-C5 98°; C4-C5-N6-C7 -157°, 4.55
3: C1-C2-O3-C4 -76°; C2-O3-C4-C5 107°; C4-C5-N6-C7 -154°, 6.21

CC(=O)[C@]1(N)C[C@H]2CC[C@H](C)C[C@@H]2C1:

1: C1-C2-C4-N5 168°; C2-C4-N5-H18 -73°; C6 on C7 equatorial; C11 on C10 equatorial; C14 on C13 equatorial, 0.00
2: C1-C2-C4-N5 29°; C2-C4-N5-H18 -170°; C6 on C7 equatorial; C11 on C10 equatorial; C14 on C13 equatorial, 4.90
3: C1-C2-C4-N5 -40°; C2-C4-N5-H18 -77°; C6 on C7 equatorial; C11 on C10 equatorial; C14 on C13 equatorial, 5.46
4: C1-C2-C4-N5 159°; C2-C4-N5-H18 39°; C6 on C7 equatorial; C11 on C10 equatorial; C14 on C13 equatorial, 5.95
5: C1-C2-C4-N5 -57°; C2-C4-N5-H18 169°; C6 on C7 equatorial; C11 on C10 equatorial; C14 on C13 equatorial, 8.47

CC(=O)[C@]1(N)C[C@H]2CC[C@@H](C)C[C@@H]2C1:

1: C1-C2-C4-N5 179°; C2-C4-N5-H18 -67°; C6 on C7 equatorial; C11 on C10 axial; C14 on C13 equatorial, 0.00
2: C1-C2-C4-N5 170°; C2-C4-N5-H18 -72°; C6 on C7 equatorial; C11 on C10 axial; C14 on C13 equatorial, 0.16
3: C1-C2-C4-N5 29°; C2-C4-N5-H18 73°; C6 on C7 equatorial; C11 on C10 axial; C14 on C13 equatorial, 5.31
4: C1-C2-C4-N5 -41°; C2-C4-N5-H18 168°; C6 on C7 equatorial; C11 on C10 axial; C14 on C13 equatorial, 5.84
5: C1-C2-C4-N5 159°; C2-C4-N5-H18 39°; C6 on C7 equatorial; C11 on C10 axial; C14 on C13 equatorial, 6.23

CC(=O)[C@]1(N)C[C@@H]2CC[C@H](C)C[C@H]2C1:

1: C1-C2-C4-N5 -27°; C2-C4-N5-H18 171°; C6 on C7 equatorial; C11 on C10 axial; C14 on C13 equatorial, 0.00
2: C1-C2-C4-N5 42°; C2-C4-N5-H18 76°; C6 on C7 equatorial; C11 on C10 axial; C14 on C13 equatorial, 0.72
3: C1-C2-C4-N5 -157°; C2-C4-N5-H18 -159°; C6 on C7 equatorial; C11 on C10 axial; C14 on C13 equatorial, 1.38
4: C1-C2-C4-N5 -28°; C2-C4-N5-H18 74°; C6 on C7 equatorial; C11 on C10 axial; C14 on C13 equatorial, 3.04